(AlN)24 clusters by shape (±0.017 eV), calculated

| shape | neighbours per atom | length × width × height (Å) | energy above the lowest of the shapes tried (eV) |
| --- | --- | --- | --- |
| stack of 6 rings of 8 atoms | 3.7 | 9.5 × 4.8 × 4.8 | 1.06 |
| stack of 8 rings of 6 atoms | 3.8 | 13.1 × 4.0 × 3.5 | 0.62 |
| stack of 4 rings of 12 atoms | 3.5 | 7.2 × 7.2 × 5.8 | 5.26 |
| block of 2 × 4 × 6 atoms | 4.2 | 9.5 × 6.0 × 2.2 | 1.74 |
| block of 3 × 4 × 4 atoms | 4.3 | 6.0 × 6.0 × 4.2 | 0.00 |

Lowest (Å):
Al 0.151 0.197 0.209
N -0.054 -0.040 2.001
Al 0.051 0.059 3.941
N 0.069 0.046 5.811
N -0.059 1.988 -0.028
Al -0.056 1.974 1.986
N -0.119 1.971 3.886
Al 0.046 1.915 5.798
Al 0.041 3.929 0.072
N -0.125 3.873 1.984
Al -0.060 3.870 3.883
N -0.064 3.855 5.897
N 0.054 5.799 0.059
Al 0.036 5.785 1.928
N -0.069 5.884 3.868
Al 0.136 5.648 5.660
N 1.962 -0.016 -0.007
Al 1.963 -0.009 2.010
N 1.963 -0.056 3.863
Al 1.962 0.061 5.801
Al 1.957 2.003 -0.002
N 1.957 1.961 1.968
Al 1.958 1.968 3.894
N 1.957 1.999 5.918
N 1.952 3.855 -0.048
Al 1.952 3.886 1.976
N 1.952 3.894 3.901
Al 1.952 3.852 5.871
Al 1.947 5.793 0.069
N 1.947 5.910 2.007
Al 1.947 5.863 3.859
N 1.947 5.870 5.877
Al 3.773 0.206 0.209
N 3.979 -0.030 2.001
Al 3.873 0.069 3.942
N 3.856 0.056 5.811
N 3.973 1.999 -0.028
Al 3.970 1.984 1.986
N 4.034 1.982 3.886
Al 3.868 1.925 5.798
Al 3.863 3.939 0.072
N 4.029 3.883 1.984
Al 3.965 3.881 3.883
N 3.968 3.865 5.897
N 3.840 5.809 0.058
Al 3.858 5.795 1.928
N 3.963 5.895 3.868
Al 3.759 5.657 5.660


(CdS)12 clusters by shape (±0.4 kcal/mol)

| shape | neighbours per atom | length × width × height (Å) | energy above the lowest of the shapes tried (kcal/mol) |
| --- | --- | --- | --- |
| stack of 4 rings of 6 atoms | 3.5 | 7.9 × 5.5 × 4.8 | 32.7 |
| stack of 2 rings of 12 atoms | 3.0 | 9.3 × 9.2 × 2.9 | 97.9 |
| block of 2 × 2 × 6 atoms | 3.7 | 12.6 × 3.0 × 3.0 | 81.3 |
| stack of 3 rings of 8 atoms | 3.3 | 6.4 × 6.3 × 5.4 | 43.9 |
| hollow cage | 3.0 | 6.9 × 6.9 × 6.9 | 0.0 |

Lowest (Å):
S 0.496 0.228 4.062
Cd 0.039 -1.942 2.892
Cd 2.439 0.133 2.482
S 2.434 -2.367 2.295
Cd -0.978 1.706 2.870
S -2.009 -2.904 2.079
Cd -3.157 -0.868 1.179
S -3.303 1.389 1.991
S 3.489 1.826 1.137
S -0.524 3.766 1.516
Cd 1.487 3.125 0.366
Cd 2.257 -2.645 -0.086
Cd 3.164 0.867 -1.155
S 3.304 -1.385 -1.984
Cd -1.488 -3.118 -0.364
S 0.525 -3.768 -1.506
S -3.490 -1.816 -1.120
Cd -2.254 2.644 0.091
S -2.420 2.368 -2.291
Cd -2.434 -0.132 -2.471
S 2.019 2.900 -2.072
Cd -0.024 1.931 -2.887
Cd 0.982 -1.713 -2.868
S -0.495 -0.235 -4.056


(NaBr)10 clusters by shape (±0.4 kcal/mol)

shape,neighbours per atom,length × width × height (Å),energy above the lowest of the shapes tried (kcal/mol)
stack of 2 rings of 10 atoms,3.0,8.9 × 8.6 × 3.1,24.6
hollow cage,3.0,8.1 × 7.9 × 5.8,16.1
block of 2 × 2 × 5 atoms,3.6,11.3 × 3.2 × 3.1,0.0

Lowest (Å):
20
Na10Br10
Na      0.208      0.209      0.319
Br     -0.106     -0.109      3.059
Na      0.145      0.121      5.834
Br     -0.086     -0.126      8.610
Na      0.237      0.193     11.349
Br     -0.071      2.956      0.201
Na      0.091      2.796      3.012
Br     -0.105      2.985      5.838
Na      0.098      2.780      8.662
Br     -0.052      2.938     11.473
Br      2.957     -0.046      0.196
Na      2.796      0.114      3.006
Br      3.013     -0.096      5.827
Na      2.816      0.107      8.652
Br      2.988     -0.054     11.462
Na      2.679      2.700      0.316
Br      2.994      3.018      3.057
Na      2.763      2.769      5.832
Br      3.002      3.013      8.605
Na      2.698      2.692     11.346